Computed positions (Å), relaxed molecules. Atoms in the order of the SMILES, hydrogens last

atom  x (Å)   y (Å)   z (Å)
F1    -2.356  1.447   -2.299
C2    -2.373  0.498   -1.355
F3    -1.955  -0.631  -1.951
F4    -3.623  0.323   -0.969
O5    -1.635  0.816   -0.288
C6    -0.233  0.961   -0.541
C7    0.536   1.643   0.584
C8    1.691   0.652   0.307
C9    0.673   -0.283  -0.394
C10   0.097   -1.348  0.495
C11   0.941   -2.168  1.359
O12   0.135   -1.120  1.906
H13   -0.088  1.453   -1.501
H14   0.722   2.710   0.490
H15   0.069   1.419   1.539
H16   2.422   1.045   -0.394
H17   2.198   0.253   1.182
H18   0.982   -0.742  -1.333
H19   -0.837  -1.779  0.153
H20   2.007   -1.983  1.390
H21   0.625   -3.169  1.618

Bonds of each atom but hydrogen, with their lengths:
F1: C2 1.339
C2: F1 1.339, F3 1.343, F4 1.320, O5 1.336
F3: C2 1.343
F4: C2 1.320
O5: C2 1.336, C6 1.432
C6: O5 1.432, C7 1.524, C9 1.546, H13 1.088
C7: C6 1.524, C8 1.547, H14 1.087, H15 1.086
C8: C7 1.547, C9 1.550, H16 1.086, H17 1.087
C9: C6 1.546, C8 1.550, C10 1.502, H18 1.090
C10: C9 1.502, C11 1.460, O12 1.430, H19 1.084
C11: C10 1.460, O12 1.431, H20 1.082, H21 1.081
O12: C10 1.430, C11 1.431

SMILES: FC(F)(F)O[C@H]1CC[C@H]1[C@H]1CO1

atom  x (Å)   y (Å)   z (Å)
N1    -2.593  -3.420  0.357
C2    -1.655  -3.258  1.012
C3    -0.450  -3.028  1.811
C4    0.536   -2.130  1.064
Cl5   2.028   -2.053  2.058
C6    -0.007  -0.739  0.806
C7    0.915   0.143   -0.022
C8    0.297   1.496   -0.296
C9    -0.937  1.581   -1.225
C10   -0.364  2.901   -1.785
C11   1.020   2.471   -1.252
H12   -0.730  -2.559  2.753
H13   0.011   -3.987  2.038
H14   0.832   -2.605  0.130
H15   -0.962  -0.855  0.284
H16   -0.220  -0.263  1.767
H17   1.871   0.266   0.492
H18   1.127   -0.350  -0.976
H19   0.080   2.005   0.647
H20   -1.926  1.601   -0.772
H21   -0.905  0.789   -1.974
H22   -0.463  3.087   -2.851
H23   -0.747  3.761   -1.237
H24   1.578   1.918   -2.009
H25   1.665   3.230   -0.817

Bonds of each atom but hydrogen, with their lengths:
N1: C2 1.155
C2: N1 1.155, C3 1.464
C3: C2 1.464, C4 1.529, H12 1.089, H13 1.088
C4: C3 1.529, Cl5 1.794, C6 1.515, H14 1.089
Cl5: C4 1.794
C6: C4 1.515, C7 1.521, H15 1.095, H16 1.093
C7: C6 1.521, C8 1.512, H17 1.092, H18 1.095
C8: C7 1.512, C9 1.547, C11 1.545, H19 1.093
C9: C8 1.547, C10 1.544, H20 1.088, H21 1.091
C10: C9 1.544, C11 1.544, H22 1.087, H23 1.089
C11: C8 1.545, C10 1.544, H24 1.091, H25 1.087

Triple bond: N1#C2

SMILES: N#CC[C@H](Cl)CCC1CCC1